Enthalpies of homolysis (calculated, gas phase, 298.15 K, ±2 kJ/mol)

**CC(C)CN(C)C(=O)Cc1ccccc1**

bond  radicals formed                     enthalpy of homolysis (kJ/mol)
C-C   [CH3] + C[CH]CN(C)C(=O)Cc1ccccc1    373
C-C   C[CH]C + [CH2]N(C)C(=O)Cc1ccccc1    342
C-N   [CH2]C(C)C + C[N]C(=O)Cc1ccccc1     381
C-N   CC(C)C[N]C(=O)Cc1ccccc1 + [CH3]     371
C-N   C[N]CC(C)C + O=[C]Cc1ccccc1         386
C-C   CC(C)CN(C)[C]=O + [CH2]c1ccccc1     310
C-C   [CH2]C(=O)N(C)CC(C)C + [c]1ccccc1   421
C-H   [CH2]C(C)CN(C)C(=O)Cc1ccccc1 + [H]  427
C-H   C[C](C)CN(C)C(=O)Cc1ccccc1 + [H]    405
C-H   CC(C)[CH]N(C)C(=O)Cc1ccccc1 + [H]   393
C-H   [CH2]N(CC(C)C)C(=O)Cc1ccccc1 + [H]  390
C-H   CC(C)CN(C)C(=O)[CH]c1ccccc1 + [H]   364
C-H   CC(C)CN(C)C(=O)Cc1[c]cccc1 + [H]    470
C-H   CC(C)CN(C)C(=O)Cc1c[c]ccc1 + [H]    471
C-H   CC(C)CN(C)C(=O)Cc1cc[c]cc1 + [H]    472

**CCC(=O)N(C)CC#N**

bond  radicals formed             enthalpy of homolysis (kJ/mol)
C-C   [CH3] + [CH2]C(=O)N(C)CC#N  365
C-C   [CH2]C + CN([C]=O)CC#N      363
C-N   CC[C]=O + C[N]CC#N          380
C-N   CCC(=O)[N]CC#N + [CH3]      379
C-N   CCC(=O)[N]C + [CH2]C#N      334
C-C   [CH2]N(C)C(=O)CC + [C]#N    458
C-H   [CH2]CC(=O)N(C)CC#N + [H]   427
C-H   C[CH]C(=O)N(C)CC#N + [H]    395
C-H   [CH2]N(CC#N)C(=O)CC + [H]   391
C-H   CCC(=O)N(C)[CH]C#N + [H]    356